Computed positions (Å), displacements from the relaxed shape (Å), forces (eV/Å, ±0.009) and work on the way back, half of force times distance (eV), distorted molecules. Atoms in the order of the SMILES, hydrogens last

**C=C[C@@H](OC/C=C\C1CCC1)C(=O)OC**

atom,x (Å),y (Å),z (Å),dx (Å),dy (Å),dz (Å),Fx (eV/Å),Fy (eV/Å),Fz (eV/Å),work (eV)
C1,0.427,-3.986,1.383,-0.037,0.034,0.015,-1.457,-5.154,4.371,0.028
C2,0.792,-3.107,0.585,-0.015,-0.036,0.083,3.466,5.736,-6.797,0.411
C3,0.370,-1.580,0.559,0.063,0.076,-0.012,-5.598,-5.605,1.182,0.396
O4,-0.611,-1.508,1.628,-0.069,-0.005,-0.042,1.912,-0.082,0.085,0.068
C5,-1.242,-0.257,1.644,0.024,0.012,-0.018,-2.994,-1.015,1.209,0.053
C6,-2.266,-0.225,0.519,0.011,-0.006,-0.040,-0.810,0.064,1.582,0.036
C7,-2.133,0.526,-0.573,0.037,0.033,-0.005,-1.629,-0.870,-1.306,0.041
C8,-1.039,1.386,-1.052,0.009,0.011,-0.067,1.592,-0.608,3.878,0.126
C9,-1.343,2.712,-1.615,0.037,-0.066,-0.061,-0.544,4.130,3.418,0.251
C10,-0.259,2.694,-2.561,-0.017,0.107,0.017,2.314,-3.416,-1.858,0.218
C11,-0.320,1.057,-2.315,0.030,-0.009,0.023,-0.006,2.354,-0.360,0.015
C12,1.496,-0.797,0.573,-0.032,-0.060,-0.018,5.451,5.404,0.083,0.250
O13,2.156,-0.435,-0.400,-0.013,0.055,0.001,-1.201,-1.300,0.571,0.028
O14,1.871,-0.280,1.792,0.045,0.002,-0.016,-4.615,-3.561,-0.442,0.104
C15,2.940,0.484,1.780,-0.065,-0.046,-0.082,3.436,1.149,4.957,0.341
H16,-0.231,-3.794,2.248,-0.022,0.015,0.063,0.404,-0.113,-0.713,0.028
H17,0.847,-5.016,1.259,-0.005,0.007,-0.006,-0.610,0.967,0.242,-0.004
H18,1.526,-3.275,-0.333,0.043,0.000,-0.015,-1.533,-0.046,2.098,0.049
H19,-0.262,-1.427,-0.312,-0.052,-0.007,0.055,0.692,0.124,-0.701,0.038
H20,-1.825,-0.232,2.649,-0.066,0.006,0.018,1.169,0.204,-1.562,0.052
H21,-0.520,0.506,1.596,0.050,-0.063,-0.020,0.682,1.219,0.083,0.022
H22,-3.241,-0.794,0.748,-0.096,0.059,0.056,1.759,0.803,-0.705,0.080
H23,-2.959,0.393,-1.302,0.017,-0.022,-0.009,0.411,0.343,0.289,0.002
H24,-0.269,1.491,-0.174,0.021,0.022,0.033,-1.110,-0.017,-1.607,0.038
H25,-2.257,2.719,-2.112,0.099,-0.048,-0.070,-1.757,0.044,-0.750,0.062
H26,-1.282,3.625,-0.916,0.051,0.002,-0.045,-0.644,-1.310,-0.688,0.002
H27,0.738,2.920,-2.233,0.037,-0.057,-0.034,0.169,0.884,0.336,0.028
H28,-0.446,3.006,-3.574,-0.047,0.051,0.014,0.115,0.243,-0.246,-0.002
H29,0.533,0.478,-2.201,-0.031,0.001,0.098,1.682,-0.930,-0.211,0.037
H30,-1.007,0.676,-2.987,0.048,0.070,0.045,-1.198,-1.111,-1.585,0.103
H31,3.118,0.826,2.905,0.011,0.001,0.006,-0.426,-0.674,-2.154,0.009
H32,2.832,1.342,1.254,-0.063,-0.059,0.034,-0.182,2.507,-2.012,0.102
H33,3.812,-0.061,1.534,-0.057,-0.018,-0.002,1.058,-0.361,-0.686,0.026

Sum of the work: 3.039 eV. Energy above the relaxed shape: 2.986 eV

**O=C(CC(F)F)OC(=O)CC(F)F**

atom,x (Å),y (Å),z (Å),dx (Å),dy (Å),dz (Å),Fx (eV/Å),Fy (eV/Å),Fz (eV/Å),work (eV)
O1,1.048,-1.174,-2.363,-0.002,-0.023,0.014,3.312,-3.471,-4.667,-0.004
C2,0.500,-0.633,-1.553,0.039,-0.065,-0.028,-5.522,5.593,5.671,0.369
C3,-0.918,0.159,-1.598,-0.050,0.047,0.104,1.846,-7.213,-7.278,0.594
C4,-1.042,0.510,-3.149,-0.001,-0.042,-0.014,-1.727,3.106,4.369,0.095
F5,-0.154,1.534,-3.359,0.024,-0.029,0.047,-0.885,-0.401,-0.551,0.018
F6,-2.403,1.003,-3.230,-0.106,-0.037,0.061,2.417,-0.597,-0.669,0.137
O7,1.080,-0.331,-0.289,-0.003,0.093,-0.010,0.532,-0.932,0.140,0.045
C8,0.328,-0.552,0.818,-0.029,0.007,-0.045,0.046,0.483,1.619,0.035
O9,-0.819,-0.931,0.844,-0.038,0.002,-0.053,0.932,0.045,-0.172,0.013
C10,1.161,-0.248,2.094,-0.044,-0.004,0.031,1.930,1.498,-1.623,0.071
C11,0.357,0.132,3.332,0.007,0.026,0.080,-3.053,-4.132,-6.048,0.306
F12,1.142,0.197,4.274,0.000,-0.044,-0.069,3.827,1.103,5.616,0.218
F13,-0.302,1.231,3.098,-0.053,-0.074,0.062,-0.979,2.711,0.075,0.072
H14,-0.931,0.955,-1.050,0.038,-0.017,-0.005,-0.352,4.422,3.304,0.053
H15,-1.664,-0.633,-1.485,-0.012,-0.037,-0.043,-0.070,0.621,0.737,0.027
H16,-0.879,-0.244,-3.841,-0.001,-0.005,0.021,0.039,-1.297,-1.241,0.010
H17,1.963,0.627,1.876,0.075,0.053,0.028,-1.904,-1.960,0.365,0.118
H18,1.766,-1.145,2.322,-0.035,-0.017,0.029,-0.331,0.357,-0.121,-0.001
H19,-0.393,-0.659,3.460,0.032,-0.035,-0.010,-0.060,0.063,0.474,0.004

Sum of the work: 2.180 eV. Energy above the relaxed shape: 2.136 eV

**C#CC[C@@H](Br)CCC=C**

atom,x (Å),y (Å),z (Å),dx (Å),dy (Å),dz (Å),Fx (eV/Å),Fy (eV/Å),Fz (eV/Å),work (eV)
C1,2.329,2.427,-1.119,0.016,0.061,-0.003,0.229,-0.490,0.019,0.013
C2,1.407,2.244,-0.328,0.037,-0.070,0.040,0.332,0.954,-0.856,0.044
C3,0.185,2.218,0.537,-0.045,0.006,-0.005,0.534,-1.545,-0.614,0.015
C4,-0.299,0.729,0.683,-0.049,-0.039,0.021,2.496,1.201,-0.275,0.087
Br5,-1.566,0.696,2.079,0.059,-0.020,0.020,-1.228,-0.086,0.634,0.029
C6,-0.783,0.234,-0.661,0.023,0.024,-0.028,-1.106,-1.279,1.276,0.046
C7,-1.196,-1.260,-0.534,-0.038,0.016,0.037,3.578,0.158,-4.000,0.141
C8,0.094,-2.116,-0.292,0.057,0.012,-0.016,-5.335,-0.513,5.037,0.195
C9,0.170,-2.874,0.857,-0.012,-0.009,0.032,0.078,1.228,-1.442,0.029
H10,3.208,2.470,-1.820,0.063,0.042,-0.047,-1.618,-0.034,1.321,0.083
H11,0.406,2.564,1.521,-0.111,-0.019,-0.004,0.322,0.472,0.589,0.024
H12,-0.641,2.809,0.140,-0.053,-0.030,-0.045,0.224,0.075,-0.192,0.003
H13,0.534,0.150,1.157,-0.010,0.015,0.109,-0.582,0.293,-0.974,0.048
H14,-0.020,0.312,-1.422,0.021,-0.058,-0.024,0.240,0.361,-0.059,0.007
H15,-1.651,0.859,-0.891,0.031,0.066,0.034,0.090,-0.127,-0.386,0.009
H16,-1.858,-1.382,0.217,0.067,0.062,0.031,-2.202,-0.565,2.371,0.055
H17,-1.643,-1.554,-1.526,-0.059,0.009,0.009,0.246,0.089,1.029,0.002
H18,0.801,-2.108,-0.986,-0.035,0.004,0.026,3.026,-0.032,-2.762,0.089
H19,-0.585,-2.900,1.672,0.004,-0.007,0.089,0.479,0.175,-0.952,0.042
H20,1.072,-3.436,1.007,0.001,0.019,0.014,0.196,-0.334,0.235,0.001

Sum of the work: 0.963 eV. Energy above the relaxed shape: 0.935 eV